**Bond lengths and angles of C[C@@H](B(O)O)c1ncnnc1N(C)C (calculated, gas phase, atoms numbered as in the SMILES, hydrogens last)**

{"bond": "C1-C2", "length_angstrom": 1.526}
{"bond": "C2-B3", "length_angstrom": 1.614}
{"bond": "B3-O4", "length_angstrom": 1.359}
{"bond": "B3-O5", "length_angstrom": 1.350}
{"bond": "C2-C6", "length_angstrom": 1.502}
{"bond": "C6:N7", "length_angstrom": 1.320}
{"bond": "N7:C8", "length_angstrom": 1.344}
{"bond": "C8:N9", "length_angstrom": 1.317}
{"bond": "N9:N10", "length_angstrom": 1.342}
{"bond": "N10:C11", "length_angstrom": 1.317}
{"bond": "C11-N12", "length_angstrom": 1.419}
{"bond": "N12-C13", "length_angstrom": 1.465}
{"bond": "N12-C14", "length_angstrom": 1.467}
{"bond": "C11:C6", "length_angstrom": 1.425}
{"bond": "C1-H15", "length_angstrom": 1.089}
{"bond": "C1-H16", "length_angstrom": 1.090}
{"bond": "C1-H17", "length_angstrom": 1.089}
{"bond": "C2-H18", "length_angstrom": 1.093}
{"bond": "O4-H19", "length_angstrom": 0.957}
{"bond": "O5-H20", "length_angstrom": 0.974}
{"bond": "C8-H21", "length_angstrom": 1.081}
{"bond": "C13-H22", "length_angstrom": 1.091}
{"bond": "C13-H23", "length_angstrom": 1.086}
{"bond": "C13-H24", "length_angstrom": 1.088}
{"bond": "C14-H25", "length_angstrom": 1.087}
{"bond": "C14-H26", "length_angstrom": 1.095}
{"bond": "C14-H27", "length_angstrom": 1.088}

{"angle": "C1-C2-B3", "value_degrees": 113.5}
{"angle": "C1-C2-C6", "value_degrees": 112.0}
{"angle": "B3-C2-C6", "value_degrees": 109.6}
{"angle": "C2-B3-O4", "value_degrees": 121.9}
{"angle": "C2-B3-O5", "value_degrees": 120.8}
{"angle": "O4-B3-O5", "value_degrees": 117.3}
{"angle": "C2-C6-N7", "value_degrees": 118.3}
{"angle": "C2-C6-C11", "value_degrees": 123.6}
{"angle": "N7-C6-C11", "value_degrees": 118.0}
{"angle": "C6-N7-C8", "value_degrees": 116.5}
{"angle": "N7-C8-N9", "value_degrees": 127.0}
{"angle": "C8-N9-N10", "value_degrees": 117.1}
{"angle": "N9-N10-C11", "value_degrees": 119.5}
{"angle": "N10-C11-N12", "value_degrees": 117.7}